**Computed proton affinity by substituent (gas phase, 298.15 K, ±0.5 kcal/mol)**

substituent,molecule,product,proton affinity (kcal/mol)
difluoromethyl,CCCOC(=O)CC(F)F,CCC[OH+]C(=O)CC(F)F,173.3
cyano,CCCOC(=O)CC#N,CCC[OH+]C(=O)CC#N,173.6
nitrosooxy,CCCOC(=O)CON=O,CCC[OH+]C(=O)CON=O,175.3
trifluoromethyl,CCCOC(=O)CC(F)(F)F,CCC[OH+]C(=O)CC(F)(F)F,177.0
fluoro,CCCOC(=O)CF,CCC[OH+]C(=O)CF,178.8
chloro,CCCOC(=O)CCl,CCC[OH+]C(=O)CCl,180.1
bromo,CCCOC(=O)CBr,CCC[OH+]C(=O)CBr,180.3
H,CCCOC(C)=O,CCC[OH+]C(C)=O,181.6
vinyl,C=CCC(=O)OCCC,C=CCC(=O)[OH+]CCC,182.8
azido,CCCOC(=O)CN=[N+]=[N-],CCC[OH+]C(=O)CN=[N+]=[N-],183.3
methyl,CCCOC(=O)CC,CCC[OH+]C(=O)CC,183.5
hydroxy,CCCOC(=O)CO,CCC[OH+]C(=O)CO,184.2
mercapto,CCCOC(=O)CS,CCC[OH+]C(=O)CS,184.4
ethynyl,C#CCC(=O)OCCC,C#CCC(=O)[OH+]CCC,184.6
ethyl,CCCOC(=O)CCC,CCC[OH+]C(=O)CCC,184.8
cyclopropyl,CCCOC(=O)CC1CC1,CCC[OH+]C(=O)CC1CC1,185.3
isopropyl,CCCOC(=O)CC(C)C,CCC[OH+]C(=O)CC(C)C,185.7
tert-butyl,CCCOC(=O)CC(C)(C)C,CCC[OH+]C(=O)CC(C)(C)C,187.8
methylthio,CCCOC(=O)CSC,CCC[OH+]C(=O)CSC,188.6
isopropenyl,C=C(C)CC(=O)OCCC,C=C(C)CC(=O)[OH+]CCC,189.1
methoxy,CCCOC(=O)COC,CCC[OH+]C(=O)COC,189.9
phenyl,CCCOC(=O)Cc1ccccc1,CCC[OH+]C(=O)Cc1ccccc1,190.7
4-methylphenyl,CCCOC(=O)Cc1ccc(C)cc1,CCC[OH+]C(=O)Cc1ccc(C)cc1,191.8
benzyl,CCCOC(=O)CCc1ccccc1,CCC[OH+]C(=O)CCc1ccccc1,193.0
hydroxymethyl,CCCOC(=O)CCO,CCC[OH+]C(=O)CCO,194.5